**Calculated geometry (gas phase, Å, at the energy minimum)**

36
C12H17BBrN3O2
H 0.068 1.961 -0.972
H 3.797 0.137 -1.518
C 1.058 -0.835 0.100
H -4.680 -2.634 -2.004
C -3.120 -2.991 -0.574
C 2.053 -0.689 -1.035
H -3.494 0.740 0.366
C -4.056 -2.203 -1.235
O 1.702 1.158 2.791
N 3.039 0.288 -0.869
C -4.192 -0.860 -0.898
H -0.835 -0.054 -0.530
C -2.446 -1.094 0.730
C -2.316 -2.441 0.419
O 3.669 2.082 2.066
H -3.017 -4.037 -0.826
H 0.808 0.850 2.573
H 2.195 1.995 -1.772
C -0.071 0.191 0.206
C -3.393 -0.301 0.091
C 2.675 1.699 -0.830
H 4.132 2.479 1.330
H 2.536 -1.641 -1.223
N -1.670 -0.546 1.815
H -1.598 -3.049 0.953
C 0.310 1.670 0.053
H 1.749 3.177 0.321
H 0.596 -1.819 0.008
B 2.379 1.730 1.773
H -4.922 -0.246 -1.405
H -0.359 2.243 0.700
H 3.615 2.250 -0.765
C 1.761 2.078 0.337
H 1.644 -0.833 1.022
Br 0.981 -0.491 -2.784
N -0.598 0.034 1.585

Structure: OB(O)[C@H]1CN[C@H](Br)C[C@@H](/N=N\c2ccccc2)C1

27
C11H12ClF3
C -1.375 0.131 0.983
H -2.002 -3.407 2.450
H 1.638 1.532 -0.043
F 3.884 -0.077 -2.934
C -0.890 -1.579 2.627
H 0.065 0.342 2.557
H -2.884 -0.387 -0.453
H -0.569 2.118 1.080
Cl -0.236 3.003 -1.679
C -2.542 -1.990 0.929
C 1.858 0.653 -1.999
C 1.097 0.846 -0.697
F 3.165 -1.144 -1.206
H 1.324 -0.026 -2.665
H -3.277 -2.638 0.473
C -2.317 -0.722 0.407
H -0.841 0.749 -1.627
C -0.666 -0.312 2.098
C -1.113 1.484 0.379
C -1.827 -2.422 2.041
H -2.056 1.982 0.153
H 1.013 -0.110 -0.176
F 3.977 0.838 -0.984
H -0.333 -1.906 3.494
C 3.223 0.067 -1.779
C -0.308 1.375 -0.912
H 1.992 1.600 -2.517

Structure: FC(F)(F)CC[C@H](Cl)Cc1ccccc1

17
C7H8OS
H 0.085 1.353 -0.326
C -2.037 -1.934 -1.270
C 1.985 1.850 1.559
H 1.321 0.129 -0.445
H 1.350 -0.086 2.062
C 0.486 0.467 0.174
O -0.975 -1.122 1.193
H -2.128 -1.764 -3.576
H -0.696 -0.482 -2.039
S -2.788 -2.540 -2.708
C 0.960 0.809 1.580
H -2.398 -2.403 -0.362
H 0.113 1.135 2.182
C -1.096 -0.985 -1.168
H 3.568 3.470 1.472
C -0.577 -0.607 0.166
C 2.827 2.711 1.506

Structure: C#CCCC(=O)/C=C/S